## Interaction energies of CCCCCl and Cc1ccccc1, Cl···C, computed (isolated molecules, molecules kept rigid in the shapes that they have in contact, zero with the same shapes far apart, ±0.4 kJ/mol)

distance (Å): interaction energy (kJ/mol)
3.33: -11
3.53: -19
3.73: -21
3.93: -20
4.13: -18
4.43: -14
4.73: -11
5.23: -7
5.73: -4
6.73: -2
7.73: -1
9.73: 0